# Calculated bond lengths and angles (isolated molecules, atoms numbered as in the SMILES, hydrogens last)

## N#C/C=C\C(=O)CC(F)F

bond: length (Å)
N1#C2: 1.158
C2-C3: 1.429
C3=C4: 1.342
C4-C5: 1.487
C5=O6: 1.214
C5-C7: 1.510
C7-C8: 1.507
C8-F9: 1.358
C8-F10: 1.357
C3-H11: 1.081
C4-H12: 1.082
C7-H13: 1.091
C7-H14: 1.090
C8-H15: 1.086

angle: value (degrees)
N1-C2-C3: 177.7
C2-C3-C4: 125.8
C3-C4-C5: 128.8
C4-C5-O6: 117.7
C4-C5-C7: 120.9
O6-C5-C7: 121.4
C5-C7-C8: 111.3
C7-C8-F9: 109.0
C7-C8-F10: 109.5
F9-C8-F10: 107.1

## N#C/C=C/C(=O)CC1CC1

bond: length (Å)
N1#C2: 1.158
C2-C3: 1.427
C3=C4: 1.338
C4-C5: 1.495
C5=O6: 1.211
C5-C7: 1.509
C7-C8: 1.498
C8-C9: 1.501
C9-C10: 1.505
C10-C8: 1.499
C3-H11: 1.082
C4-H12: 1.082
C7-H13: 1.095
C7-H14: 1.096
C8-H15: 1.080
C9-H16: 1.079
C9-H17: 1.080
C10-H18: 1.078
C10-H19: 1.080

angle: value (degrees)
N1-C2-C3: 179.5
C2-C3-C4: 122.3
C3-C4-C5: 119.8
C4-C5-O6: 120.9
C4-C5-C7: 115.9
O6-C5-C7: 123.2
C5-C7-C8: 113.5
C7-C8-C9: 119.1
C7-C8-C10: 118.9
C9-C8-C10: 60.2
C8-C9-C10: 59.8
C9-C10-C8: 60.0

## N#C/C=C\C(=O)CC1CC1

bond: length (Å)
N1#C2: 1.158
C2-C3: 1.429
C3=C4: 1.342
C4-C5: 1.492
C5=O6: 1.214
C5-C7: 1.509
C7-C8: 1.500
C8-C9: 1.501
C9-C10: 1.506
C10-C8: 1.499
C3-H11: 1.081
C4-H12: 1.082
C7-H13: 1.094
C7-H14: 1.093
C8-H15: 1.080
C9-H16: 1.080
C9-H17: 1.079
C10-H18: 1.078
C10-H19: 1.080

angle: value (degrees)
N1-C2-C3: 177.1
C2-C3-C4: 126.3
C3-C4-C5: 129.4
C4-C5-O6: 117.0
C4-C5-C7: 120.8
O6-C5-C7: 122.3
C5-C7-C8: 112.6
C7-C8-C9: 118.5
C7-C8-C10: 118.9
C9-C8-C10: 60.3
C8-C9-C10: 59.8
C9-C10-C8: 59.9